Tautomeric equilibria, calculated (gas phase, 298.15 K, machine-learned potential, ±2 kJ/mol)

tautomer A                 tautomer B                 ΔH (A to B) (kJ/mol)  ΔG (A to B) (kJ/mol)
CC(=O)Oc1ccc(Cc2ccccc2)o1  C=C(O)Oc1ccc(Cc2ccccc2)o1  110.8                 112.9
CC(=O)Oc1ccc(Cl)o1         C=C(O)Oc1ccc(Cl)o1         103.3                 104.2
CC(=O)Oc1ccc(F)o1          C=C(O)Oc1ccc(F)o1          102.5                 103.3
CC(=O)Oc1ccc(N(C)C)o1      C=C(O)Oc1ccc(N(C)C)o1      101.0                 102.8
CC(=O)Oc1ccc(O)o1          C=C(O)Oc1ccc(O)o1          105.0                 108.0
CC(=O)Oc1ccc(O)o1          CC(=O)OC1=CCC(=O)O1        -56.0                 -52.8
CC(=O)Oc1ccc(O)o1          C=C(O)OC1=CCC(=O)O1        52.9                  57.6
CC(=O)c1ccc(-c2ccccc2)o1   C=C(O)c1ccc(-c2ccccc2)o1   50.9                  52.9
CC(=O)c1ccc(C(=O)O)o1      C=C(O)c1ccc(C(=O)O)o1      46.5                  48.8
CC(=O)c1ccc(C(C)(C)C)o1    C=C(O)c1ccc(C(C)(C)C)o1    51.7                  53.7